Computed reaction energies (isolated molecules, 298.15 K, from a machine-learned potential, ±3 kJ/mol):

| reaction | reaction enthalpy (kJ/mol) | ΔG (kJ/mol) |
| --- | --- | --- |
| c1ccc(C2CN2)cc1 + chlorine (ClCl) → ClC1NC1c1ccccc1 + hydrogen chloride (Cl) | -127 | -125 |
| c1ccc(C2CN2)cc1 + nitric acid (O[N+](=O)[O-]) → O=[N+]([O-])c1ccc(C2CN2)cc1 + water (O) | -131 | -125 |
| C[Si](C)(C)CC(=O)C(=O)CC1CO1 + methanol (CO) → COC(O)(CC1CO1)C(=O)C[Si](C)(C)C | -52 | 3 |
| C[Si](C)(C)CC(=O)C(=O)CC1CO1 + hydrogen cyanide (C#N) → C[Si](C)(C)CC(=O)C(O)(C#N)CC1CO1 | -54 | -5 |
| NCC1(F)CCCCC1 + methane (C) → CC1(F)CCCCC1 + methylamine (CN) | 18 | 10 |
| NCC1(F)CCCCC1 + chlorine (ClCl) → NCC1(F)CCCC(Cl)C1 + hydrogen chloride (Cl) | -134 | -132 |
| C=C(COC=CC(N)=O)C(C)(C)C + water (O) → C=C(COC=CC(=O)O)C(C)(C)C + ammonia (N) | -1 | 1 |
| C=C(COC=CC(N)=O)C(C)(C)C + water (O) → CC(C)(C)C(CO)COC=CC(N)=O | -32 | 14 |
| CC(=O)C1CCCC(CN)O1 + hydrogen ([H][H]) → CC(O)C1CCCC(CN)O1 | -70 | -31 |
| CC(=O)C1CCCC(CN)O1 + chlorine (ClCl) → CC(=O)C1OC(CN)CCC1Cl + hydrogen chloride (Cl) | -126 | -123 |
| CS(=O)(=O)OCC=O + chlorine (ClCl) → CS(=O)(=O)OC(Cl)C=O + hydrogen chloride (Cl) | -107 | -105 |
| CS(=O)(=O)OCC=O + hydrogen cyanide (C#N) → CS(=O)(=O)OCC(O)C#N | -65 | -17 |